## Bond lengths and angles, computed (isolated molecules, atoms numbered as in the SMILES, hydrogens last)

### CO/C(CCCl)=N/CF

bond	length (Å)
C1-O2	1.429
O2-C3	1.341
C3-C4	1.505
C4-C5	1.516
C5-Cl6	1.789
C3=N7	1.270
N7-C8	1.431
C8-F9	1.394

angle	value (degrees)
C1-O2-C3	115.8
O2-C3-C4	110.1
O2-C3-N7	120.5
C4-C3-N7	129.4
C3-C4-C5	112.1
C4-C5-Cl6	110.5
C3-N7-C8	118.1
N7-C8-F9	111.5

### CO/C(CCCl)=N/C[Si](C)(C)C

bond	length (Å)
C1-O2	1.425
O2-C3	1.354
C3-C4	1.506
C4-C5	1.519
C5-Cl6	1.786
C3=N7	1.266
N7-C8	1.453
C8-Si9	1.891
Si9-C10	1.869
Si9-C11	1.864
Si9-C12	1.868

angle	value (degrees)
C1-O2-C3	115.4
O2-C3-C4	110.1
O2-C3-N7	120.8
C4-C3-N7	129.0
C3-C4-C5	109.6
C4-C5-Cl6	110.7
C3-N7-C8	120.4
N7-C8-Si9	110.0
C8-Si9-C10	108.9
C8-Si9-C11	108.7
C8-Si9-C12	108.4
C10-Si9-C11	110.0
C10-Si9-C12	110.2
C11-Si9-C12	110.6

### CO/C(CCF)=N/CC=O

bond	length (Å)
C1-O2	1.427
O2-C3	1.346
C3-C4	1.502
C4-C5	1.517
C5-F6	1.389
C3=N7	1.268
N7-C8	1.437
C8-C9	1.511
C9=O10	1.205

angle	value (degrees)
C1-O2-C3	115.8
O2-C3-C4	109.9
O2-C3-N7	120.1
C4-C3-N7	130.0
C3-C4-C5	111.6
C4-C5-F6	108.3
C3-N7-C8	119.5
N7-C8-C9	114.4
C8-C9-O10	124.6

### CO/C(CCF)=N/CCC#N

bond	length (Å)
C1-O2	1.427
O2-C3	1.350
C3-C4	1.505
C4-C5	1.513
C5-F6	1.391
C3=N7	1.266
N7-C8	1.445
C8-C9	1.530
C9-C10	1.462
C10#N11	1.156

angle	value (degrees)
C1-O2-C3	115.7
O2-C3-C4	109.3
O2-C3-N7	120.4
C4-C3-N7	130.3
C3-C4-C5	111.2
C4-C5-F6	109.4
C3-N7-C8	120.9
N7-C8-C9	108.3
C8-C9-C10	111.2
C9-C10-N11	178.3

### CO/C(CCF)=N\CCC#N

bond	length (Å)
C1-O2	1.424
O2-C3	1.357
C3-C4	1.498
C4-C5	1.512
C5-F6	1.390
C3=N7	1.267
N7-C8	1.451
C8-C9	1.525
C9-C10	1.463
C10#N11	1.156

angle	value (degrees)
C1-O2-C3	119.3
O2-C3-C4	119.1
O2-C3-N7	120.4
C4-C3-N7	120.5
C3-C4-C5	111.5
C4-C5-F6	107.9
C3-N7-C8	117.7
N7-C8-C9	109.0
C8-C9-C10	111.4
C9-C10-N11	178.6

### CO/C(CCF)=N/CCC(=O)O

bond	length (Å)
C1-O2	1.426
O2-C3	1.354
C3-C4	1.505
C4-C5	1.513
C5-F6	1.391
C3=N7	1.264
N7-C8	1.449
C8-C9	1.519
C9-C10	1.499
C10=O11	1.204
C10-O12	1.350

angle	value (degrees)
C1-O2-C3	115.6
O2-C3-C4	109.1
O2-C3-N7	120.5
C4-C3-N7	130.4
C3-C4-C5	111.4
C4-C5-F6	109.5
C3-N7-C8	120.9
N7-C8-C9	108.8
C8-C9-C10	112.0
C9-C10-O11	125.9
C9-C10-O12	111.8
O11-C10-O12	122.3